**Computed vibrations (isolated molecules, harmonic)**

O=[N+]([O-])\C=C/C=C/C=C/[N+](=O)[O-], C6H6N2O4

Vibrational wavenumbers, cm⁻¹: 30, 39, 56, 89, 112, 162, 230, 241, 272, 308, 414, 435, 452, 578, 643, 685, 720, 748, 804, 827, 854, 904, 938, 966, 989, 990, 1034, 1118, 1183, 1216, 1260, 1303, 1313, 1332, 1374, 1387, 1416, 1577, 1586, 1629, 1676, 1687, 3157, 3162, 3197, 3236, 3250, 3258
Zero-point energy: 3.400 eV
Entropy at 298.15 K (vibrations below 60 cm^-1 counted as 60): 452.7 J/(mol K)
Rotational constants (GHz): 3.778, 0.253, 0.238

O=[N+]([O-])\C=C/C=C/C=C\[N+](=O)[O-], C6H6N2O4

Vibrational wavenumbers, cm⁻¹: 26, 36, 36, 72, 145, 153, 176, 288, 320, 349, 401, 438, 458, 623, 640, 676, 718, 773, 824, 826, 832, 909, 937, 942, 973, 989, 1038, 1104, 1149, 1230, 1254, 1300, 1322, 1374, 1376, 1399, 1422, 1569, 1584, 1621, 1671, 1682, 3164, 3166, 3227, 3234, 3258, 3258
Zero-point energy: 3.407 eV
Entropy at 298.15 K (vibrations below 60 cm^-1 counted as 60): 444.6 J/(mol K)
Rotational constants (GHz): 4.221, 0.274, 0.257

O=[N+]([O-])/C=C/C=C\C=C\c1ccccc1, C12H11NO2

Vibrational wavenumbers, cm⁻¹: 19, 38, 41, 78, 116, 126, 171, 191, 217, 281, 282, 378, 406, 414, 436, 526, 533, 612, 626, 673, 698, 712, 755, 761, 805, 851, 858, 861, 880, 930, 960, 988, 993, 994, 1007, 1017, 1019, 1049, 1058, 1103, 1173, 1182, 1202, 1229, 1241, 1268, 1294, 1311, 1340, 1351, 1364, 1382, 1452, 1486, 1532, 1575, 1614, 1629, 1649, 1668, 1679, 3141, 3157, 3175, 3180, 3181, 3186, 3194, 3202, 3209, 3211, 3251
Zero-point energy: 5.528 eV
Entropy at 298.15 K (vibrations below 60 cm^-1 counted as 60): 492.5 J/(mol K)
Rotational constants (GHz): 1.485, 0.184, 0.164